**Computed proton affinities (gas phase, 298.15 K, from a machine-learned potential, ±2 kJ/mol)**

FC(F)(F)C1=CCCC1Oc1ccccc1

ion formed: atom | proton affinity (kJ/mol)
FC(F)(F)C1=CCCC1[OH+]c1ccccc1: O | 820.9

FC(F)(F)OC1=CCCC1

FC(F)(F)[OH+]C1=CCCC1: O | 686.4